Calculated conformers (isolated molecules, atoms numbered as in the SMILES, hydrogens last, ±0.4 kJ/mol):

OB(O[C@@](O)(Cl)c1ncn[nH]1)c1ccc(F)o1:

conformer	shape	relative energy (kJ/mol)
1	H18-O1-B2-O3 -179°; O1-B2-O3-C4 8°; B2-O3-C4-O5 -49°; O3-C4-O5-H19 59°; O3-C4-C7-N8 -42°; hydrogen bond O5-H···O1 1.99 Å	0.00
2	H18-O1-B2-O3 5°; O1-B2-O3-C4 8°; B2-O3-C4-O5 -46°; O3-C4-O5-H19 -145°; O3-C4-C7-N8 144°; hydrogen bond O1-H···O5 2.06 Å; hydrogen bond O5-H···N8 2.13 Å	0.02
3	H18-O1-B2-O3 10°; O1-B2-O3-C4 19°; B2-O3-C4-O5 56°; O3-C4-O5-H19 51°; O3-C4-C7-N8 61°; hydrogen bond O1-H···N8 1.81 Å	3.95
4	H18-O1-B2-O3 179°; O1-B2-O3-C4 11°; B2-O3-C4-O5 60°; O3-C4-O5-H19 -139°; O3-C4-C7-N8 138°; hydrogen bond O5-H···N8 2.10 Å	5.48
5	H18-O1-B2-O3 -179°; O1-B2-O3-C4 -4°; B2-O3-C4-O5 -53°; O3-C4-O5-H19 -145°; O3-C4-C7-N8 145°; hydrogen bond O5-H···N8 2.16 Å	5.51

OB(O[C@@H](O)c1csnn1)[C@@]1(C(F)(F)F)OCN[C@@H]1Cl:

conformer	shape	relative energy (kJ/mol)
1	H21-O1-B2-O3 -177°; O1-B2-O3-C4 5°; B2-O3-C4-O5 93°; O3-C4-O5-H23 81°; O3-C4-C6-C7 91°; hydrogen bond O5-H···N10 2.23 Å	0.00
2	H21-O1-B2-O3 0°; O1-B2-O3-C4 -173°; B2-O3-C4-O5 128°; O3-C4-O5-H23 52°; O3-C4-C6-C7 -138°	2.32
3	H21-O1-B2-O3 -9°; O1-B2-O3-C4 -13°; B2-O3-C4-O5 -52°; O3-C4-O5-H23 -59°; O3-C4-C6-C7 112°; hydrogen bond O1-H···N10 1.89 Å	3.71
4	H21-O1-B2-O3 -176°; O1-B2-O3-C4 -8°; B2-O3-C4-O5 147°; O3-C4-O5-H23 56°; O3-C4-C6-C7 -142°	7.16
5	H21-O1-B2-O3 175°; O1-B2-O3-C4 -157°; B2-O3-C4-O5 127°; O3-C4-O5-H23 65°; O3-C4-C6-C7 120°	22.08

OB(O/C=C/[C@@]12CCCC[C@H]1CCOC2)[C@@H]1CCCS1:

conformer	shape	relative energy (kJ/mol)
1	H21-O1-B2-O3 -179°; O1-B2-O3-C4 1°; B2-O3-C4-C5 -169°; C4-C5-C6-C7 135°; O1-B2-C16-C17 98°; C5 on C6 axial; C15 on C6 equatorial; C12 on C11 equatorial; C5 on C6 axial; C7 on C6 equatorial; C10 on C11 equatorial	0.00
2	H21-O1-B2-O3 -178°; O1-B2-O3-C4 0°; B2-O3-C4-C5 -179°; C4-C5-C6-C7 12°; O1-B2-C16-C17 95°; C5 on C6 axial; C15 on C6 equatorial; C12 on C11 equatorial; C5 on C6 axial; C7 on C6 equatorial; C10 on C11 equatorial	0.33
3	H21-O1-B2-O3 180°; O1-B2-O3-C4 -2°; B2-O3-C4-C5 -59°; C4-C5-C6-C7 131°; O1-B2-C16-C17 117°; C5 on C6 axial; C15 on C6 equatorial; C12 on C11 equatorial; C5 on C6 axial; C7 on C6 equatorial; C10 on C11 equatorial	6.69

OB(OC[C@@H]1Cc2nscc2S1)c1ccccn1:

conformer	shape	relative energy (kJ/mol)
1	H19-O1-B2-O3 180°; O1-B2-O3-C4 14°; B2-O3-C4-C5 113°; O3-C4-C5-C6 53°; O1-B2-C13-C14 -176°; hydrogen bond O1-H···N18 2.23 Å	0.00
2	H19-O1-B2-O3 179°; O1-B2-O3-C4 12°; B2-O3-C4-C5 118°; O3-C4-C5-C6 53°; O1-B2-C13-C14 -175°; hydrogen bond O1-H···N18 2.23 Å	0.00
3	H19-O1-B2-O3 180°; O1-B2-O3-C4 1°; B2-O3-C4-C5 104°; O3-C4-C5-C6 -69°; O1-B2-C13-C14 -179°; hydrogen bond O1-H···N18 2.20 Å	9.23
4	H19-O1-B2-O3 -175°; O1-B2-O3-C4 -4°; B2-O3-C4-C5 -116°; O3-C4-C5-C6 179°; O1-B2-C13-C14 28°	38.33

OB(OCCl)n1ncnn1:

conformer	shape	relative energy (kJ/mol)
1	H11-O1-B2-O3 -179°; O1-B2-O3-C4 -3°; B2-O3-C4-Cl5 -86°; O1-B2-N6-N7 180°	0.00
2	H11-O1-B2-O3 -179°; O1-B2-O3-C4 -4°; B2-O3-C4-Cl5 -86°; O1-B2-N6-N7 1°	0.71
3	H11-O1-B2-O3 179°; O1-B2-O3-C4 169°; B2-O3-C4-Cl5 -71°; O1-B2-N6-N7 -5°; hydrogen bond O1-H···N7 2.27 Å	6.09
4	H11-O1-B2-O3 12°; O1-B2-O3-C4 12°; B2-O3-C4-Cl5 -65°; O1-B2-N6-N7 9°	17.57
5	H11-O1-B2-O3 -13°; O1-B2-O3-C4 -11°; B2-O3-C4-Cl5 65°; O1-B2-N6-N7 173°	17.98

OB(OCN[C@@H]1CC[C@@H]2CCCC[C@@H]2C1)c1nn[nH]n1:

conformer	shape	relative energy (kJ/mol)
1	H21-O1-B2-O3 179°; O1-B2-O3-C4 0°; B2-O3-C4-N5 -148°; O3-C4-N5-C6 -57°; C4-N5-C6-C7 -76°; N5 on C6 axial; C10 on C9 equatorial; C13 on C14 axial; C8 on C9 axial; C15 on C14 equatorial	0.00
2	H21-O1-B2-O3 1°; O1-B2-O3-C4 -178°; B2-O3-C4-N5 -81°; O3-C4-N5-C6 -53°; C4-N5-C6-C7 -69°; N5 on C6 axial; C10 on C9 equatorial; C13 on C14 axial; C8 on C9 axial; C15 on C14 equatorial; hydrogen bond N5-H···N17 2.28 Å	2.36
3	H21-O1-B2-O3 179°; O1-B2-O3-C4 -1°; B2-O3-C4-N5 -157°; O3-C4-N5-C6 -60°; C4-N5-C6-C7 -78°; N5 on C6 axial; C10 on C9 equatorial; C13 on C14 axial; C8 on C9 axial; C15 on C14 equatorial	4.61
4	H21-O1-B2-O3 179°; O1-B2-O3-C4 11°; B2-O3-C4-N5 70°; O3-C4-N5-C6 94°; C4-N5-C6-C7 -64°; N5 on C6 axial; C10 on C9 equatorial; C13 on C14 axial; C8 on C9 axial; C15 on C14 equatorial	8.55
5	H21-O1-B2-O3 9°; O1-B2-O3-C4 11°; B2-O3-C4-N5 -47°; O3-C4-N5-C6 -71°; C4-N5-C6-C7 -61°; hydrogen bond O1-H···N5 1.91 Å	39.45